Geometry of c1ccc2c(c1)CCC[C@H]2NC[C@H]1NC[C@@H]2NCS[C@@H]2N1, C16H24N4S, calculated (isolated molecules, Å, at the energy minimum):

45
c1ccc2c(c1)CCC[C@H]2NC[C@H]1NC[C@@H]2NCS[C@@H]2N1
C 0.9526 1.9955 0.7047
H 1.5154 -2.3240 -1.6879
C -0.1351 -1.2223 -0.9385
C -3.7576 -0.5640 1.0051
H -3.8839 0.1967 0.2392
H 0.7179 1.4369 2.7506
C -2.4195 -1.5908 -1.4650
H -3.1103 -1.9840 -2.2092
N 2.2347 -0.8672 -0.3937
H -2.6406 -0.5292 -1.3462
C -0.1586 2.8359 0.6023
H 1.9359 2.6559 2.4507
H 0.5092 -1.8200 0.8955
H 3.3210 0.7223 -1.2914
C 1.5274 1.7137 2.0724
H 3.0543 -1.4579 -0.4196
H -2.6943 -3.3904 -0.3170
H 1.5165 1.5602 -2.6089
N -0.2397 -2.0523 0.2543
N -1.0495 -1.6889 -1.9574
H -0.6199 3.2036 1.5106
H -1.5406 -2.7842 1.6620
H -4.4828 -0.3956 1.7955
S -2.0473 -0.4317 1.6841
C 2.6944 0.5325 -0.4088
H -0.8325 -2.6620 -2.1505
H -4.1773 -2.5290 1.1837
H 3.9778 1.7459 0.8093
C 1.2998 -1.2834 -1.4359
C -0.6771 3.2016 -0.6302
H -1.5427 3.8470 -0.6840
C -2.6579 -2.3143 -0.1359
H 1.3786 -0.6962 -2.3545
C 2.6200 0.6501 2.0882
C 1.5363 1.5024 -0.4655
C -0.0656 2.7488 -1.7963
C 3.5133 0.7578 0.8584
N -3.9269 -1.8898 0.4394
H -0.4437 3.0447 -2.7647
H 2.1712 -0.3426 2.0996
H 4.3202 0.0227 0.9080
C -1.5306 -2.0295 0.8772
H -0.4107 -0.1836 -0.7229
C 1.0352 1.9110 -1.7049
H 3.2129 0.7476 2.9980

Rotational constants (GHz): 0.445, 0.232, 0.219